**Calculated conformers of O/N=C(\CCF)c1cccs1 (isolated molecules, atoms numbered as in the SMILES, hydrogens last, from a machine-learned potential, ±0.004 eV)**

{"conformer": "1", "shape": "H12-O1-N2-C3 -178°; N2-C3-C4-C5 -84°; C3-C4-C5-F6 -179°; N2-C3-C7-C8 175°", "energy_above_the_lowest_ev": 0.000}
{"conformer": "2", "shape": "H12-O1-N2-C3 177°; N2-C3-C4-C5 84°; C3-C4-C5-F6 178°; N2-C3-C7-C8 -6°", "energy_above_the_lowest_ev": 0.058}
{"conformer": "3", "shape": "H12-O1-N2-C3 -179°; N2-C3-C4-C5 104°; C3-C4-C5-F6 -63°; N2-C3-C7-C8 171°", "energy_above_the_lowest_ev": 0.061}
{"conformer": "4", "shape": "H12-O1-N2-C3 -180°; N2-C3-C4-C5 -107°; C3-C4-C5-F6 64°; N2-C3-C7-C8 23°", "energy_above_the_lowest_ev": 0.109}